Calculated electron affinities of radicals (gas phase, 298.15 K, machine-learned potential, ±0.5 kcal/mol)

| radical | anion | electron affinity (kcal/mol) |
| --- | --- | --- |
| C=Cc1oc([S])cc1N(C)C | C=Cc1oc([S-])cc1N(C)C | 49.9 |